**Geometry and vibrations, calculated (gas phase, Å, at the energy minimum)**

C=CC/C=C/C=C\[N+](=O)[O-], C7H9NO2:

19
C=CC/C=C/C=C\[N+](=O)[O-] C7H9NO2
N -3.5184 -0.7173 -1.4163
H -3.6692 -1.9007 0.2996
H 3.8667 1.2686 1.5047
C 1.4474 1.1527 0.1947
C 2.7154 0.3742 -0.0153
H 1.1653 1.6682 -0.7249
C -1.8139 -0.8509 0.3773
H 1.6204 1.9102 0.9624
C 0.3259 0.2557 0.6169
H -0.9417 0.5639 -1.0390
H -1.6035 -1.3317 1.3264
C -0.7912 0.0551 -0.1003
O -2.8767 0.0889 -2.0782
H 4.7048 -0.0567 0.5268
H 0.4584 -0.2743 1.5558
C -2.9901 -1.2042 -0.1602
H 2.6941 -0.3704 -0.8032
C 3.8200 0.5348 0.7105
O -4.6135 -1.1660 -1.7377

Vibrational wavenumbers, cm⁻¹: 30, 38, 65, 124, 126, 164, 269, 313, 358, 405, 450, 476, 622, 668, 704, 791, 822, 861, 907, 936, 942, 956, 976, 1020, 1024, 1074, 1111, 1160, 1229, 1262, 1294, 1320, 1327, 1338, 1379, 1415, 1457, 1481, 1577, 1654, 1688, 1698, 3034, 3084, 3139, 3144, 3157, 3158, 3232, 3239, 3259
Zero-point energy: 395 kJ/mol
Entropy at 298.15 K (vibrations below 60 cm^-1 counted as 60): 427.3 J/(mol K)
Rotational constants (GHz): 5.077, 0.424, 0.405

C=CC/C=C\C=C/[N+](=O)[O-], C7H9NO2:

19
C=CC/C=C\C=C/[N+](=O)[O-] C7H9NO2
N 2.4513 -2.3308 -1.0982
H 0.7672 1.8589 1.3014
C 1.0088 0.0179 0.3721
C 0.2681 0.9424 1.0094
H -1.3404 1.2879 2.3361
C -1.1896 0.8700 1.3382
C 0.4525 -1.2225 -0.1271
C -1.6826 2.0819 -0.8188
H 0.5158 -3.1152 -1.1083
H -1.5354 -0.1637 1.4002
H -3.0896 1.7775 0.6931
H -2.3771 2.6048 -1.4595
H -0.6124 -1.3653 0.0083
O 2.7876 -3.3470 -1.6969
C 1.0440 -2.2418 -0.7671
H -0.6726 1.9462 -1.1806
O 3.2141 -1.4276 -0.7795
C -2.0663 1.6229 0.3709
H 2.0565 0.2036 0.2061

Vibrational wavenumbers, cm⁻¹: 14, 31, 42, 113, 165, 207, 250, 322, 359, 431, 516, 550, 595, 662, 706, 788, 811, 833, 901, 927, 944, 958, 982, 1007, 1024, 1026, 1092, 1127, 1219, 1257, 1289, 1326, 1344, 1367, 1390, 1445, 1455, 1497, 1579, 1645, 1688, 1692, 3038, 3071, 3149, 3160, 3164, 3176, 3244, 3246, 3257
Zero-point energy: 395 kJ/mol
Entropy at 298.15 K (vibrations below 60 cm^-1 counted as 60): 423.3 J/(mol K)
Rotational constants (GHz): 3.591, 0.525, 0.511